Enthalpies of homolysis of Fc1occc1Br (computed, isolated molecules, 298.15 K, from a machine-learned potential, ±0.019 eV)

| bond | radicals formed | enthalpy of homolysis (eV) |
| --- | --- | --- |
| C-Br | Fc1[c]cco1 + [Br] (bromine atom) | 3.756 |
| C-H | Fc1o[c]cc1Br + [H] (hydrogen atom) | 5.252 |
| C-H | Fc1oc[c]c1Br + [H] (hydrogen atom) | 5.256 |
| C-F | [F] (fluorine atom) + Brc1[c]occ1 | 5.670 |